# Torsional profiles, computed (gas phase, the rest relaxed at each angle, atoms numbered as in the SMILES, hydrogens last, ±0.4 kJ/mol)

## CO[SiH2][C@@H]1CO1

C1-O2-Si3-C4 angle (degrees),relative energy (kJ/mol)
0,13
15,12
30,10
45,5
60,2
75,0
90,1
105,3
120,5
135,5
150,4
165,4
180,5
195,6
210,8
225,10
240,10
255,9
270,7
285,7
300,9
315,11
330,12
345,13

## CS(=O)(=O)/C=C/CBr

C1-S2-C5-C6 angle (degrees),relative energy (kJ/mol)
0,11
15,12
30,12
45,12
60,10
75,6
90,2
105,0
120,0
135,3
150,8
165,14
180,18
195,14
210,8
225,3
240,0
255,0
270,2
285,6
300,10
315,12
330,12
345,12

## N#CC[C@@H]1CC=CCC1

C2-C3-C4-C5 angle (degrees),relative energy (kJ/mol)
0,17
15,16
30,11
45,4
60,0
75,1
90,7
105,13
120,17
135,16
150,10
165,4
180,0
195,1
210,5
225,11
240,14
255,13
270,8
285,3
300,0
315,2
330,7
345,14

## C/N=C(/C)OC(F)(F)F

N2-C3-O5-C6 angle (degrees),relative energy (kJ/mol)
0,19
15,19
30,17
45,14
60,11
75,8
90,3
105,3
120,3
135,1
150,0
165,0
180,0
195,0
210,0
225,1
240,3
255,3
270,3
285,8
300,11
315,14
330,17
345,19